Conformers of N#C[C@@H]1CCCC[C@@H]1Br (computed, isolated molecules, atoms numbered as in the SMILES, hydrogens last, from a machine-learned potential, ±0.1 kcal/mol)

conformer,shape,ΔE (kcal/mol)
1,C2 on C3 axial; Br9 on C8 equatorial,0.00
2,C2 on C3 equatorial; Br9 on C8 axial,0.66
3,differs in other angles,6.41
4,differs in other angles,6.95